Computed reaction enthalpies from bond strengths (gas phase, 298.15 K, bond dissociation enthalpies in kcal/mol, ±0.6 kcal/mol)

CS(=O)(=O)COC(=O)c1cccc(C(N)=O)c1 + ammonia (N) -> CS(=O)(=O)COC(=O)c1cccc(N)c1 + formamide (NC=O)
Broken: C-C in CS(=O)(=O)COC(=O)c1cccc(C(N)=O)c1 101.0, N-H in ammonia (N) 107.2
Formed: C-N in CS(=O)(=O)COC(=O)c1cccc(N)c1 105.2, C-H in formamide (NC=O) 93.8
ΔH = 208.2 - 199.0 = 9.2 kcal/mol

CS(=O)(=O)COC(=O)c1cccc(C2CC2)c1 + hydrogen sulfide (S) -> CS(=O)(=O)COC(=O)c1cccc(S)c1 + cyclopropane (C1CC1)
Broken: C-C in CS(=O)(=O)COC(=O)c1cccc(C2CC2)c1 113.5, S-H in hydrogen sulfide (S) 90.9
Formed: C-S in CS(=O)(=O)COC(=O)c1cccc(S)c1 87.9, C-H in cyclopropane (C1CC1) 108.7
ΔH = 204.4 - 196.6 = 7.8 kcal/mol

CS(=O)(=O)COC(=O)c1cccc(F)c1 + ammonia (N) -> NF + CS(=O)(=O)COC(=O)c1ccccc1
Broken: F-C in CS(=O)(=O)COC(=O)c1cccc(F)c1 126.2, N-H in ammonia (N) 107.2
Formed: F-N in NF 69.7, C-H in CS(=O)(=O)COC(=O)c1ccccc1 113.3
ΔH = 233.4 - 183.0 = 50.4 kcal/mol

CS(=O)(=O)COC(=O)c1cccc(N)c1 + chlorine (ClCl) -> hydrogen chloride (Cl) + CS(=O)(=O)C(Cl)OC(=O)c1cccc(N)c1
Broken: H-C in CS(=O)(=O)COC(=O)c1cccc(N)c1 98.7, Cl-Cl in chlorine (ClCl) 57.8
Formed: H-Cl in hydrogen chloride (Cl) 103.0, C-Cl in CS(=O)(=O)C(Cl)OC(=O)c1cccc(N)c1 79.0
ΔH = 156.5 - 182.0 = -25.5 kcal/mol

CS(=O)(=O)COC(=O)c1ccccc1 + hydrogen peroxide (OO) -> phenol (Oc1ccccc1) + CS(=O)(=O)COC(=O)O
Broken: C-C in CS(=O)(=O)COC(=O)c1ccccc1 109.5, O-O in hydrogen peroxide (OO) 50.1
Formed: C-O in phenol (Oc1ccccc1) 111.3, C-O in CS(=O)(=O)COC(=O)O 112.3
ΔH = 159.6 - 223.6 = -64.0 kcal/mol